Bond strengths of O=C(O)N1CCC(O)CC1=O, computed (isolated molecules, 298.15 K, machine-learned potential, ±0.5 kcal/mol)

| bond | radicals formed | bond dissociation enthalpy (kcal/mol) |
| --- | --- | --- |
| C-O | O=C(O)N1CC[CH]CC1=O + [OH] | 94.2 |
| C-H | O=C(O)N1CCC(O)[CH]C1=O + [H] | 94.4 |
| C-H | O=C(O)N1[CH]CC(O)CC1=O + [H] | 94.8 |
| C-H | O=C(O)N1CC[C](O)CC1=O + [H] | 95.1 |
| C-H | O=C(O)N1C[CH]C(O)CC1=O + [H] | 100.3 |
| C-N | O=[C]O + O=C1CC(O)CC[N]1 | 104.2 |
| O-H | [O]C1CCN(C(=O)O)C(=O)C1 + [H] | 107.7 |
| O-H | [O]C(=O)N1CCC(O)CC1=O + [H] | 112.6 |
| C-O | O=[C]N1CCC(O)CC1=O + [OH] | 113.1 |